Proton affinities (computed, gas phase, 298.15 K, ±2 kJ/mol)

**CC(=O)NNC(C(=O)O)c1ccc(N)cc1**

{"ion_formed": "CC(=O)N[NH2+]C(C(=O)O)c1ccc(N)cc1", "atom": "N", "proton_affinity_kj_per_mol": 936.6}
{"ion_formed": "CC(=[OH+])NNC(C(=O)O)c1ccc(N)cc1", "atom": "O", "proton_affinity_kj_per_mol": 919.3}
{"ion_formed": "CC(=O)NNC(C(=O)O)c1ccc([NH3+])cc1", "atom": "N", "proton_affinity_kj_per_mol": 881.5}

**CC(=O)OC(N)C(=O)O**

{"ion_formed": "CC(=O)OC([NH3+])C(=O)O", "atom": "N", "proton_affinity_kj_per_mol": 884.9}
{"ion_formed": "CC(=[OH+])OC(N)C(=O)O", "atom": "O", "proton_affinity_kj_per_mol": 852.7}
{"ion_formed": "CC(=O)OC(N)C(O)=[OH+]", "atom": "O", "proton_affinity_kj_per_mol": 846.0}
{"ion_formed": "CC(=O)[OH+]C(N)C(=O)O", "atom": "O", "proton_affinity_kj_per_mol": 768.1}

**CC(=O)OC(NCl)C(=O)O**

{"ion_formed": "CC(=O)OC([NH2+]Cl)C(=O)O", "atom": "N", "proton_affinity_kj_per_mol": 848.7}
{"ion_formed": "CC(=[OH+])OC(NCl)C(=O)O", "atom": "O", "proton_affinity_kj_per_mol": 831.2}
{"ion_formed": "CC(=O)OC(NCl)C(O)=[OH+]", "atom": "O", "proton_affinity_kj_per_mol": 823.7}